Calculated effects of one substituent (gas phase, 298.15 K, from a machine-learned potential, ±0.6 kcal/mol)

Bond dissociation enthalpy

{"substituent": "benzyl", "molecule": "O=Cc1ccc(Cc2ccccc2)s1", "product": "O=Cc1[c]cc(Cc2ccccc2)s1 + [H]", "bond_dissociation_enthalpy_kcal_per_mol": 115.7}
{"substituent": "hydroxy", "molecule": "O=Cc1ccc(O)s1", "product": "O=Cc1[c]cc(O)s1 + [H]", "bond_dissociation_enthalpy_kcal_per_mol": 115.7}
{"substituent": "methylthio", "molecule": "CSc1ccc(C=O)s1", "product": "CSc1c[c]c(C=O)s1 + [H]", "bond_dissociation_enthalpy_kcal_per_mol": 115.7}
{"substituent": "ethynyl", "molecule": "C#Cc1ccc(C=O)s1", "product": "C#Cc1c[c]c(C=O)s1 + [H]", "bond_dissociation_enthalpy_kcal_per_mol": 116.2}
{"substituent": "methylsulfonyl", "molecule": "CS(=O)(=O)c1ccc(C=O)s1", "product": "CS(=O)(=O)c1c[c]c(C=O)s1 + [H]", "bond_dissociation_enthalpy_kcal_per_mol": 116.3}

Deprotonation enthalpy

{"substituent": "acetoxy", "molecule": "CC(=O)OC(=O)CCC(=O)S(C)(=O)=O", "product": "CC(=O)OC(=O)C[CH-]C(=O)S(C)(=O)=O", "deprotonation_enthalpy_kcal_per_mol": 329.0}
{"substituent": "carboxy", "molecule": "CS(=O)(=O)C(=O)CCC(=O)C(=O)O", "product": "CS(=O)(=O)C(=O)[CH-]CC(=O)C(=O)O", "deprotonation_enthalpy_kcal_per_mol": 332.1}
{"substituent": "H", "molecule": "CS(=O)(=O)C(=O)CCC=O", "product": "CS(=O)(=O)C(=O)[CH-]CC=O", "deprotonation_enthalpy_kcal_per_mol": 332.6}
{"substituent": "dimethylphosphino", "molecule": "CP(C)C(=O)CCC(=O)S(C)(=O)=O", "product": "CP(C)C(=O)C[CH-]C(=O)S(C)(=O)=O", "deprotonation_enthalpy_kcal_per_mol": 332.8}
{"substituent": "methoxy", "molecule": "COC(=O)CCC(=O)S(C)(=O)=O", "product": "COC(=O)C[CH-]C(=O)S(C)(=O)=O", "deprotonation_enthalpy_kcal_per_mol": 337.2}

{"substituent": "methylsulfonyl", "molecule": "CSC(=O)CCC(=O)S(C)(=O)=O", "product": "CSC(=O)[CH-]CC(=O)S(C)(=O)=O", "deprotonation_enthalpy_kcal_per_mol": 345.2}
{"substituent": "nitro", "molecule": "CSC(=O)CCC(=O)[N+](=O)[O-]", "product": "CSC(=O)[CH-]CC(=O)[N+](=O)[O-]", "deprotonation_enthalpy_kcal_per_mol": 347.9}
{"substituent": "trifluoromethoxy", "molecule": "CSC(=O)CCC(=O)OC(F)(F)F", "product": "CSC(=O)[CH-]CC(=O)OC(F)(F)F", "deprotonation_enthalpy_kcal_per_mol": 351.4}
{"substituent": "H", "molecule": "CSC(=O)CCC=O", "product": "CSC(=O)[CH-]CC=O", "deprotonation_enthalpy_kcal_per_mol": 352.4}
{"substituent": "ethyl", "molecule": "CCC(=O)CCC(=O)SC", "product": "CCC(=O)C[CH-]C(=O)SC", "deprotonation_enthalpy_kcal_per_mol": 353.7}